**Effects of one substituent (calculated, gas phase, 298.15 K, from a machine-learned potential, ±0.02 eV)**

Bond dissociation enthalpy:

| substituent | molecule | product | bond dissociation enthalpy (eV) |
| --- | --- | --- | --- |
| 2-hydroxyethyl | COC(O)(CCCO)N(C)C | COC([O])(CCCO)N(C)C + [H] | 4.521 |
| chloro | COC(O)(CCl)N(C)C | COC([O])(CCl)N(C)C + [H] | 4.531 |
| vinyl | C=CCC(O)(OC)N(C)C | C=CCC([O])(OC)N(C)C + [H] | 4.554 |
| H | COC(C)(O)N(C)C | COC(C)([O])N(C)C + [H] | 4.557 |
| nitro | COC(O)(C[N+](=O)[O-])N(C)C | COC([O])(C[N+](=O)[O-])N(C)C + [H] | 4.568 |
| methoxymethyl | COCCC(O)(OC)N(C)C | COCCC([O])(OC)N(C)C + [H] | 4.741 |

| substituent | molecule | product | bond dissociation enthalpy (eV) |
| --- | --- | --- | --- |
| cyclopropyl | C=CCN(C)C(=O)CC1CC1 | C=CC[N]C(=O)CC1CC1 + [CH3] | 3.875 |
| phenyl | C=CCN(C)C(=O)Cc1ccccc1 | C=CC[N]C(=O)Cc1ccccc1 + [CH3] | 3.893 |
| 4-nitrophenyl | C=CCN(C)C(=O)Cc1ccc([N+](=O)[O-])cc1 | C=CC[N]C(=O)Cc1ccc([N+](=O)[O-])cc1 + [CH3] | 3.906 |
| dimethylamino | C=CCN(C)C(=O)CN(C)C | C=CC[N]C(=O)CN(C)C + [CH3] | 3.909 |
| bromo | C=CCN(C)C(=O)CBr | C=CC[N]C(=O)CBr + [CH3] | 3.909 |
| chloro | C=CCN(C)C(=O)CCl | C=CC[N]C(=O)CCl + [CH3] | 3.909 |
| vinyl | C=CCC(=O)N(C)CC=C | C=CC[N]C(=O)CC=C + [CH3] | 3.917 |
| trifluoromethyl | C=CCN(C)C(=O)CC(F)(F)F | C=CC[N]C(=O)CC(F)(F)F + [CH3] | 3.953 |
| cyano | C=CCN(C)C(=O)CC#N | C=CC[N]C(=O)CC#N + [CH3] | 3.958 |
| carbamoyl | C=CCN(C)C(=O)CC(N)=O | C=CC[N]C(=O)CC(N)=O + [CH3] | 3.971 |
| methylsulfonyl | C=CCN(C)C(=O)CS(C)(=O)=O | C=CC[N]C(=O)CS(C)(=O)=O + [CH3] | 3.979 |
| acetyl | C=CCN(C)C(=O)CC(C)=O | C=CC[N]C(=O)CC(C)=O + [CH3] | 4.022 |

Proton affinity:

| substituent | molecule | product | proton affinity (eV) |
| --- | --- | --- | --- |
| chloro | N#CC(N)(Cl)CF | [NH+]#CC(N)(Cl)CF | 7.842 |
| H | N#CC(N)CF | [NH+]#CC(N)CF | 8.094 |
| ethynyl | C#CC(N)(C#N)CF | C#CC(N)(C#[NH+])CF | 8.109 |
| fluoromethyl | N#CC(N)(CF)CF | [NH+]#CC(N)(CF)CF | 8.114 |
| phenoxy | N#CC(N)(CF)Oc1ccccc1 | [NH+]#CC(N)(CF)Oc1ccccc1 | 8.173 |
| methoxymethyl | COCC(N)(C#N)CF | COCC(N)(C#[NH+])CF | 8.398 |